# Bond lengths and angles, computed (gas phase, atoms numbered as in the SMILES, hydrogens last)

## CCCN(C)C(=O)COC(C)=O

bond: length (Å)
- C1-C2: 1.522
- C2-C3: 1.524
- C3-N4: 1.456
- N4-C5: 1.450
- N4-C6: 1.357
- C6=O7: 1.217
- C6-C8: 1.530
- C8-O9: 1.414
- O9-C10: 1.352
- C10-C11: 1.495
- C10=O12: 1.204
- C1-H13: 1.090
- C1-H14: 1.089
- C1-H15: 1.089
- C2-H16: 1.092
- C2-H17: 1.093
- C3-H18: 1.087
- C3-H19: 1.092
- C5-H20: 1.088
- C5-H21: 1.092
- C5-H22: 1.087
- C8-H23: 1.088
- C8-H24: 1.088
- C11-H25: 1.087
- C11-H26: 1.088
- C11-H27: 1.084

angle: value (degrees)
- C1-C2-C3: 112.8
- C2-C3-N4: 112.6
- C3-N4-C5: 117.1
- C3-N4-C6: 118.9
- C5-N4-C6: 122.6
- N4-C6-O7: 123.8
- N4-C6-C8: 115.7
- O7-C6-C8: 120.5
- C6-C8-O9: 109.7
- C8-O9-C10: 113.6
- O9-C10-C11: 110.9
- O9-C10-O12: 122.9
- C11-C10-O12: 126.2

## N#CCC(=O)OC(=O)CC(F)(F)F

bond: length (Å)
- N1#C2: 1.155
- C2-C3: 1.459
- C3-C4: 1.521
- C4=O5: 1.185
- C4-O6: 1.388
- O6-C7: 1.372
- C7=O8: 1.193
- C7-C9: 1.501
- C9-C10: 1.508
- C10-F11: 1.329
- C10-F12: 1.338
- C10-F13: 1.334
- C3-H14: 1.087
- C3-H15: 1.089
- C9-H16: 1.087
- C9-H17: 1.091

angle: value (degrees)
- N1-C2-C3: 176.7
- C2-C3-C4: 112.7
- C3-C4-O5: 123.6
- C3-C4-O6: 116.1
- O5-C4-O6: 120.1
- C4-O6-C7: 118.0
- O6-C7-O8: 122.9
- O6-C7-C9: 109.4
- O8-C7-C9: 127.7
- C7-C9-C10: 113.3
- C9-C10-F11: 112.4
- C9-C10-F12: 109.4
- C9-C10-F13: 111.6
- F11-C10-F12: 107.6

## C[S@](=O)CC(=N)[S@](C)=O

bond: length (Å)
- C1-S2: 1.789
- S2=O3: 1.483
- S2-C4: 1.826
- C4-C5: 1.496
- C5=N6: 1.262
- C5-S7: 1.837
- S7-C8: 1.794
- S7=O9: 1.484
- C1-H10: 1.087
- C1-H11: 1.086
- C1-H12: 1.089
- C4-H13: 1.091
- C4-H14: 1.090
- N6-H15: 1.031
- C8-H16: 1.087
- C8-H17: 1.088
- C8-H18: 1.087

angle: value (degrees)
- C1-S2-O3: 106.9
- C1-S2-C4: 98.5
- O3-S2-C4: 107.6
- S2-C4-C5: 116.1
- C4-C5-N6: 123.7
- C4-C5-S7: 118.7
- N6-C5-S7: 117.1
- C5-S7-C8: 97.2
- C5-S7-O9: 102.9
- C8-S7-O9: 106.9

## C[S@@](=O)C(=N)C[S@](C)=O

bond: length (Å)
- C1-S2: 1.799
- S2=O3: 1.485
- S2-C4: 1.844
- C4=N5: 1.262
- C4-C6: 1.497
- C6-S7: 1.811
- S7-C8: 1.795
- S7=O9: 1.485
- C1-H10: 1.088
- C1-H11: 1.088
- C1-H12: 1.087
- N5-H13: 1.031
- C6-H14: 1.090
- C6-H15: 1.091
- C8-H16: 1.087
- C8-H17: 1.089
- C8-H18: 1.087

angle: value (degrees)
- C1-S2-O3: 107.8
- C1-S2-C4: 96.2
- O3-S2-C4: 101.9
- S2-C4-N5: 116.4
- S2-C4-C6: 122.0
- N5-C4-C6: 121.6
- C4-C6-S7: 115.7
- C6-S7-C8: 97.9
- C6-S7-O9: 106.0
- C8-S7-O9: 107.3

## CO[C@H]1C=C(C(F)(F)F)C1

bond: length (Å)
- C1-O2: 1.413
- O2-C3: 1.396
- C3-C4: 1.508
- C4=C5: 1.336
- C5-C6: 1.484
- C6-F7: 1.334
- C6-F8: 1.340
- C6-F9: 1.339
- C5-C10: 1.511
- C10-C3: 1.572
- C1-H11: 1.085
- C1-H12: 1.094
- C1-H13: 1.093
- C3-H14: 1.096
- C4-H15: 1.079
- C10-H16: 1.089
- C10-H17: 1.088

angle: value (degrees)
- C1-O2-C3: 111.6
- O2-C3-C4: 114.0
- O2-C3-C10: 117.0
- C4-C3-C10: 86.9
- C3-C4-C5: 92.9
- C4-C5-C6: 132.6
- C4-C5-C10: 96.0
- C6-C5-C10: 131.4
- C5-C6-F7: 111.8
- C5-C6-F8: 111.3
- C5-C6-F9: 111.4
- F7-C6-F8: 107.6
- F7-C6-F9: 107.6
- F8-C6-F9: 106.8